**Bond strengths (computed, gas phase, 298.15 K, ±2 kJ/mol)**

COCCC(S)Br:

bond: radicals formed | bond dissociation enthalpy (kJ/mol)
C-O: [CH3] + [O]CCC(S)Br | 353.7
C-O: C[O] + [CH2]CC(S)Br | 365.3
C-C: [CH2]OC + [CH2]C(S)Br | 361.0
C-C: [CH2]COC + S[CH]Br | 360.0
C-S: COCC[CH]Br + [SH] | 303.9
C-Br: COCC[CH]S + [Br] | 269.9
C-H: [CH2]OCCC(S)Br + [H] | 405.5
C-H: CO[CH]CC(S)Br + [H] | 398.6
C-H: COC[CH]C(S)Br + [H] | 410.6
C-H: COCC[C](S)Br + [H] | 392.9
S-H: COCCC([S])Br + [H] | 366.6

COCCCBr:

C-O: [CH3] + [O]CCCBr | 352.1
C-O: C[O] + [CH2]CCBr | 363.5
C-C: [CH2]OC + [CH2]CBr | 357.3
C-C: [CH2]COC + [CH2]Br | 382.4
C-Br: [CH2]CCOC + [Br] | 302.0
C-H: [CH2]OCCCBr + [H] | 404.3
C-H: CO[CH]CCBr + [H] | 399.4
C-H: COC[CH]CBr + [H] | 408.0
C-H: COCC[CH]Br + [H] | 416.1

COc1ccc(C(Br)CCN)cc1:

C-O: [CH3] + NCCC(Br)c1ccc([O])cc1 | 268.6
C-O: C[O] + NCCC(Br)c1cc[c]cc1 | 426.3
C-C: COc1cc[c]cc1 + NCC[CH]Br | 430.2
C-Br: COc1ccc([CH]CCN)cc1 + [Br] | 250.9
C-C: COc1ccc([CH]Br)cc1 + [CH2]CN | 331.0
C-C: [CH2]C(Br)c1ccc(OC)cc1 + [CH2]N | 338.9
C-N: [CH2]CC(Br)c1ccc(OC)cc1 + [NH2] | 360.9
C-H: [CH2]Oc1ccc(C(Br)CCN)cc1 + [H] | 407.5
C-H: COc1[c]cc(C(Br)CCN)cc1 + [H] | 471.4
C-H: COc1c[c]c(C(Br)CCN)cc1 + [H] | 470.5
C-H: COc1ccc([C](Br)CCN)cc1 + [H] | 368.7
C-H: COc1ccc(C(Br)[CH]CN)cc1 + [H] | 404.7
C-H: COc1ccc(C(Br)C[CH]N)cc1 + [H] | 386.6
N-H: COc1ccc(C(Br)CC[NH])cc1 + [H] | 415.5

COc1ccc(C(Br)CCO)cc1:

C-O: [CH3] + [O]c1ccc(C(Br)CCO)cc1 | 270.4
C-O: C[O] + OCCC(Br)c1cc[c]cc1 | 427.6
C-C: COc1cc[c]cc1 + OCC[CH]Br | 432.4
C-Br: COc1ccc([CH]CCO)cc1 + [Br] | 251.9
C-C: COc1ccc([CH]Br)cc1 + [CH2]CO | 330.7
C-C: [CH2]C(Br)c1ccc(OC)cc1 + [CH2]O | 356.8
C-O: [CH2]CC(Br)c1ccc(OC)cc1 + [OH] | 396.6
C-H: [CH2]Oc1ccc(C(Br)CCO)cc1 + [H] | 408.6
C-H: COc1[c]cc(C(Br)CCO)cc1 + [H] | 471.5
C-H: COc1c[c]c(C(Br)CCO)cc1 + [H] | 470.8
C-H: COc1ccc([C](Br)CCO)cc1 + [H] | 370.0
C-H: COc1ccc(C(Br)[CH]CO)cc1 + [H] | 406.9
C-H: COc1ccc(C(Br)C[CH]O)cc1 + [H] | 395.1
O-H: COc1ccc(C(Br)CC[O])cc1 + [H] | 439.8

COc1ccc(C(Br)C[Si](C)(C)C)cc1:

C-O: [CH3] + C[Si](C)(C)CC(Br)c1ccc([O])cc1 | 271.3
C-O: C[O] + C[Si](C)(C)CC(Br)c1cc[c]cc1 | 428.3
C-C: COc1cc[c]cc1 + C[Si](C)(C)C[CH]Br | 426.5
C-Br: COc1ccc([CH]C[Si](C)(C)C)cc1 + [Br] | 243.0
C-C: COc1ccc([CH]Br)cc1 + [CH2][Si](C)(C)C | 323.1
C-Si: [CH2]C(Br)c1ccc(OC)cc1 + C[Si](C)C | 376.5
C-Si: COc1ccc(C(Br)C[Si](C)C)cc1 + [CH3] | 388.0
C-H: [CH2]Oc1ccc(C(Br)C[Si](C)(C)C)cc1 + [H] | 409.0
C-H: COc1[c]cc(C(Br)C[Si](C)(C)C)cc1 + [H] | 471.9
C-H: COc1c[c]c(C(Br)C[Si](C)(C)C)cc1 + [H] | 471.4
C-H: COc1ccc([C](Br)C[Si](C)(C)C)cc1 + [H] | 361.4
C-H: COc1ccc(C(Br)[CH][Si](C)(C)C)cc1 + [H] | 402.1
C-H: [CH2][Si](C)(C)CC(Br)c1ccc(OC)cc1 + [H] | 423.2

COc1ccc(C(C)Br)cc1:

C-O: [CH3] + CC(Br)c1ccc([O])cc1 | 271.1
C-O: C[O] + CC(Br)c1cc[c]cc1 | 427.8
C-C: COc1cc[c]cc1 + C[CH]Br | 428.2
C-C: COc1ccc([CH]Br)cc1 + [CH3] | 327.8
C-Br: C[CH]c1ccc(OC)cc1 + [Br] | 246.4
C-H: [CH2]Oc1ccc(C(C)Br)cc1 + [H] | 408.9
C-H: COc1[c]cc(C(C)Br)cc1 + [H] | 471.8
C-H: COc1c[c]c(C(C)Br)cc1 + [H] | 471.5
C-H: COc1ccc([C](C)Br)cc1 + [H] | 367.0
C-H: [CH2]C(Br)c1ccc(OC)cc1 + [H] | 416.2